## Proton affinities of C=C(C)CC(N)(O)COC (calculated, isolated molecules, 298.15 K, from a machine-learned potential, ±2 kJ/mol)

ion formed: atom, proton affinity (kJ/mol)
C=C(C)CC([NH3+])(O)COC: N, 942